Calculated bond dissociation enthalpies of CC(=O)c1cccc(S(=O)(=O)NCC(F)(F)F)c1 (isolated molecules, 298.15 K, ±0.03 eV)

{"bond": "N-S", "radicals_formed": "CC(=O)c1cccc([S](=O)=O)c1 + [NH]CC(F)(F)F", "bond_dissociation_enthalpy_ev": 3.197}
{"bond": "C-S", "radicals_formed": "CC(=O)c1c[c]ccc1 + O=[S](=O)NCC(F)(F)F", "bond_dissociation_enthalpy_ev": 3.678}
{"bond": "C-C", "radicals_formed": "[CH3] (methyl radical) + O=[C]c1cccc(S(=O)(=O)NCC(F)(F)F)c1", "bond_dissociation_enthalpy_ev": 3.729}
{"bond": "C-N", "radicals_formed": "CC(=O)c1cccc(S([NH])(=O)=O)c1 + [CH2]C(F)(F)F", "bond_dissociation_enthalpy_ev": 3.871}
{"bond": "C-C", "radicals_formed": "[CH2]NS(=O)(=O)c1cccc(C(C)=O)c1 + F[C](F)F", "bond_dissociation_enthalpy_ev": 4.039}
{"bond": "C-H", "radicals_formed": "CC(=O)c1cccc(S(=O)(=O)N[CH]C(F)(F)F)c1 + [H] (hydrogen atom)", "bond_dissociation_enthalpy_ev": 4.152}
{"bond": "C-H", "radicals_formed": "[CH2]C(=O)c1cccc(S(=O)(=O)NCC(F)(F)F)c1 + [H] (hydrogen atom)", "bond_dissociation_enthalpy_ev": 4.190}
{"bond": "C-C", "radicals_formed": "C[C]=O (acetyl radical) + O=S(=O)(NCC(F)(F)F)c1c[c]ccc1", "bond_dissociation_enthalpy_ev": 4.246}
{"bond": "N-H", "radicals_formed": "CC(=O)c1cccc(S(=O)(=O)[N]CC(F)(F)F)c1 + [H] (hydrogen atom)", "bond_dissociation_enthalpy_ev": 4.422}
{"bond": "C-H", "radicals_formed": "CC(=O)c1[c]ccc(S(=O)(=O)NCC(F)(F)F)c1 + [H] (hydrogen atom)", "bond_dissociation_enthalpy_ev": 4.885}
{"bond": "C-H", "radicals_formed": "CC(=O)c1[c]c(S(=O)(=O)NCC(F)(F)F)ccc1 + [H] (hydrogen atom)", "bond_dissociation_enthalpy_ev": 4.908}
{"bond": "C-H", "radicals_formed": "CC(=O)c1c[c]cc(S(=O)(=O)NCC(F)(F)F)c1 + [H] (hydrogen atom)", "bond_dissociation_enthalpy_ev": 4.915}
{"bond": "C-H", "radicals_formed": "CC(=O)c1cc[c]c(S(=O)(=O)NCC(F)(F)F)c1 + [H] (hydrogen atom)", "bond_dissociation_enthalpy_ev": 4.978}
{"bond": "C-F", "radicals_formed": "CC(=O)c1cccc(S(=O)(=O)NC[C](F)F)c1 + [F] (fluorine atom)", "bond_dissociation_enthalpy_ev": 5.526}